Calculated conformers (gas phase, atoms numbered as in the SMILES, hydrogens last, machine-learned potential, ±0.1 kcal/mol):

**COC(=O)c1cccc([C@H](O)[C@H]2C[C@H](/N=N/[C@H]3CC[C@H](Cl)C3)O2)c1**

conformer	shape	energy above the lowest (kcal/mol)
1	C1-O2-C3-O4 0°; O2-C3-C5-C6 -2°; C8-C9-C10-O11 17°; C9-C10-O11-H32 -171°; C9-C10-C12-C13 68°; hydrogen bond O11-H···O23 2.25 Å	0.00
2	C1-O2-C3-O4 0°; O2-C3-C5-C6 179°; C8-C9-C10-O11 -164°; C9-C10-O11-H32 -170°; C9-C10-C12-C13 68°; hydrogen bond O11-H···O23 2.24 Å	0.20
3	C1-O2-C3-O4 0°; O2-C3-C5-C6 -178°; C8-C9-C10-O11 17°; C9-C10-O11-H32 -170°; C9-C10-C12-C13 67°; hydrogen bond O11-H···O23 2.24 Å	0.79
4	C1-O2-C3-O4 0°; O2-C3-C5-C6 1°; C8-C9-C10-O11 -161°; C9-C10-O11-H32 -169°; C9-C10-C12-C13 68°; hydrogen bond O11-H···O23 2.25 Å	2.00
5	C1-O2-C3-O4 0°; O2-C3-C5-C6 0°; C8-C9-C10-O11 24°; C9-C10-O11-H32 76°; C9-C10-C12-C13 83°	3.45

**COC(=O)c1cccc([C@H](O)[C@H]2C[C@@H](/N=N/[C@H]3CC[C@H](Cl)C3)O2)c1**

conformer	shape	energy above the lowest (kcal/mol)
1	C1-O2-C3-O4 1°; O2-C3-C5-C6 -178°; C8-C9-C10-O11 -162°; C9-C10-O11-H32 -171°; C9-C10-C12-C13 67°; hydrogen bond O11-H···O23 2.26 Å	0.00
2	C1-O2-C3-O4 0°; O2-C3-C5-C6 -1°; C8-C9-C10-O11 19°; C9-C10-O11-H32 -162°; C9-C10-C12-C13 77°; hydrogen bond O11-H···N15 2.28 Å	0.09
3	C1-O2-C3-O4 0°; O2-C3-C5-C6 180°; C8-C9-C10-O11 20°; C9-C10-O11-H32 -163°; C9-C10-C12-C13 77°	0.84
4	C1-O2-C3-O4 1°; O2-C3-C5-C6 1°; C8-C9-C10-O11 -143°; C9-C10-O11-H32 -79°; C9-C10-C12-C13 -39°	1.79
5	C1-O2-C3-O4 0°; O2-C3-C5-C6 1°; C8-C9-C10-O11 -161°; C9-C10-O11-H32 -168°; C9-C10-C12-C13 70°; hydrogen bond O11-H···O23 2.26 Å	2.77

**CC(C)NC(=O)NC#N**

conformer	shape	energy above the lowest (kcal/mol)
1	C1-C2-N4-C5 158°; C2-N4-C5-O6 -3°; N4-C5-N7-C8 0°	0.00
2	C1-C2-N4-C5 -63°; C2-N4-C5-O6 0°; N4-C5-N7-C8 0°	1.51
3	C1-C2-N4-C5 161°; C2-N4-C5-O6 -8°; N4-C5-N7-C8 176°	4.35
4	C1-C2-N4-C5 69°; C2-N4-C5-O6 -146°; N4-C5-N7-C8 36°	4.88
5	C1-C2-N4-C5 -63°; C2-N4-C5-O6 0°; N4-C5-N7-C8 180°	6.12

18
CC(C)NC(=O)NC#N conformer 1, 0.00 kcal/mol
C 1.432 1.352 -0.842
C 0.123 1.031 -0.144
C -1.082 1.319 -1.025
N 0.150 -0.370 0.267
C -0.642 -0.811 1.262
O -1.387 -0.134 1.935
N -0.551 -2.200 1.516
C 0.252 -3.029 0.850
N 0.972 -3.688 0.221
H 1.448 2.397 -1.141
H 2.283 1.165 -0.189
H 1.545 0.746 -1.743
H 0.039 1.614 0.773
H -1.024 0.741 -1.948
H -1.117 2.377 -1.283
H -2.002 1.061 -0.505
H 0.687 -1.028 -0.272
H -1.126 -2.541 2.267

18
CC(C)NC(=O)NC#N conformer 2, 1.51 kcal/mol
C 1.974 -0.374 0.275
C 0.890 0.680 0.096
C 0.887 1.267 -1.308
N -0.431 0.158 0.463
C -1.022 -0.861 -0.186
O -0.578 -1.480 -1.128
N -2.297 -1.214 0.323
C -2.891 -0.603 1.347
N -3.340 -0.022 2.246
H 2.949 0.067 0.072
H 1.815 -1.200 -0.413
H 1.975 -0.758 1.294
H 1.067 1.485 0.809
H 1.852 1.726 -1.515
H 0.114 2.027 -1.407
H 0.708 0.486 -2.044
H -0.918 0.586 1.231
H -2.756 -1.970 -0.155

18
CC(C)NC(=O)NC#N conformer 3, 4.35 kcal/mol
C -0.646 -0.542 2.185
C 0.287 -0.150 1.053
C 1.327 -1.224 0.770
N -0.518 0.143 -0.131
C 0.022 0.874 -1.143
O 1.085 1.440 -1.111
N -0.815 0.934 -2.279
C -0.458 1.682 -3.336
N -0.178 2.299 -4.275
H -0.073 -0.746 3.087
H -1.359 0.252 2.397
H -1.199 -1.449 1.932
H 0.796 0.780 1.301
H 1.947 -1.392 1.649
H 1.971 -0.922 -0.053
H 0.840 -2.166 0.512
H -1.235 -0.524 -0.365
H -1.792 0.711 -2.193

18
CC(C)NC(=O)NC#N conformer 4, 4.88 kcal/mol
C -0.194 -1.704 0.369
C 0.277 -0.268 0.547
C 1.511 -0.179 1.426
N 0.602 0.347 -0.746
C -0.286 0.670 -1.720
O -0.070 0.613 -2.909
N -1.557 1.126 -1.277
C -1.726 1.884 -0.182
N -1.886 2.515 0.778
H -1.070 -1.750 -0.277
H -0.457 -2.139 1.333
H 0.595 -2.311 -0.077
H -0.514 0.316 1.011
H 1.806 0.857 1.576
H 2.345 -0.717 0.971
H 1.313 -0.630 2.396
H 1.464 0.023 -1.158
H -2.155 1.347 -2.059